Isomers, computed (isolated molecules, 298.15 K)

C9H14O (±0.8 kJ/mol):

| isomer | enthalpy above the lowest of these (kJ/mol) |
| --- | --- |
| C=C[C@H]1CCC[C@@H](C=C)O1 | 0.0 |
| C=C[C@H]1CCC[C@H](C=C)O1 | 9.0 |

C9H10N2O (±2 kJ/mol):

| isomer | enthalpy above the lowest of these (kJ/mol) |
| --- | --- |
| NCc1cccc2cc(O)[nH]c12 | 0.0 |
| COc1ccc2nc(C)[nH]c2c1 | 8.9 |
| C/C(=C\c1ccncc1)C(N)=O | 15.6 |
| NC(=O)/C=N/Cc1ccccc1 | 16.8 |
| N#C[C@H](CO)c1ccc(N)cc1 | 38.0 |
| c1nc2c(c3c1CCN3)CCO2 | 40.7 |
| COc1c[nH]c2cc(N)ccc12 | 56.6 |
| CC(=O)CC(=N)c1ccncc1 | 63.1 |
| N#C[C@H](CN)Oc1ccccc1 | 96.2 |
| C/N=C(/CC#N)Cc1ccco1 | 157.5 |

C9H13N2PS (±2 kJ/mol):

| isomer | enthalpy above the lowest of these (kJ/mol) |
| --- | --- |
| CP(C)NC(=S)Nc1ccccc1 | 0.0 |
| CP(C)[C@](N)(C#N)Cc1cccs1 | 96.9 |
| CP(C)[C@]12CCN[C@H]1c1ncsc12 | 211.7 |